Calculated bond dissociation enthalpies of CC#CC1CCC1C(F)(F)F (gas phase, 298.15 K, machine-learned potential, ±0.02 eV):

bond	radicals formed	bond dissociation enthalpy (eV)
C-F	CC#CC1CCC1[C](F)F + [F]	5.502
C-C	[CH3] + [C]#CC1CCC1C(F)(F)F	5.460
C-C	[C]#CC + FC(F)(F)C1[CH]CC1	5.447
C-H	CC#CC1CC[C]1C(F)(F)F + [H]	4.484
C-C	CC#CC1[CH]CC1 + F[C](F)F	4.482
C-H	CC#CC1[CH]CC1C(F)(F)F + [H]	4.414
C-H	CC#CC1C[CH]C1C(F)(F)F + [H]	4.398
C-H	[CH2]C#CC1CCC1C(F)(F)F + [H]	3.948
C-H	CC#C[C]1CCC1C(F)(F)F + [H]	3.856